Deprotonation enthalpies of O=C(O)c1cc2ccc(C3CC3)cc2o1 (calculated, gas phase, 298.15 K, machine-learned potential, ±0.03 eV):

| ion formed | atom | deprotonation enthalpy (eV) |
| --- | --- | --- |
| O=C([O-])c1cc2ccc(C3CC3)cc2o1 | O | 14.556 |